Proton affinities of C(Cc1nnno1)CC12CSCCC1CN2, computed (isolated molecules, 298.15 K, machine-learned potential, ±3 kJ/mol):

ion formed: atom | proton affinity (kJ/mol)
C(Cc1nnno1)CC12CSCCC1C[NH2+]2: N | 1005
C(Cc1n[nH+]no1)CC12CSCCC1CN2: N | 830